# Calculated bond strengths of COc1ccc(C2CCC(CCl)C2)cc1 (gas phase, 298.15 K, machine-learned potential, ±3 kJ/mol)

| bond | radicals formed | bond dissociation enthalpy (kJ/mol) |
| --- | --- | --- |
| C-O | methyl radical ([CH3]) + [O]c1ccc(C2CCC(CCl)C2)cc1 | 265.5 |
| C-O | methoxy radical (C[O]) + ClCC1CCC(c2cc[c]cc2)C1 | 425.5 |
| C-C | COc1cc[c]cc1 + ClCC1C[CH]CC1 | 420.2 |
| C-C | COc1ccc(C2C[CH]CC2)cc1 + [CH2]Cl | 359.9 |
| C-Cl | [CH2]C1CCC(c2ccc(OC)cc2)C1 + chlorine atom ([Cl]) | 358.3 |
| C-H | [CH2]Oc1ccc(C2CCC(CCl)C2)cc1 + hydrogen atom ([H]) | 407.8 |
| C-H | COc1[c]cc(C2CCC(CCl)C2)cc1 + hydrogen atom ([H]) | 470.4 |
| C-H | COc1c[c]c(C2CCC(CCl)C2)cc1 + hydrogen atom ([H]) | 469.7 |
| C-H | COc1ccc([C]2CCC(CCl)C2)cc1 + hydrogen atom ([H]) | 348.9 |
| C-H | COc1ccc(C2[CH]CC(CCl)C2)cc1 + hydrogen atom ([H]) | 404.1 |
| C-H | COc1ccc(C2C[CH]C(CCl)C2)cc1 + hydrogen atom ([H]) | 406.2 |
| C-H | COc1ccc(C2CC[C](CCl)C2)cc1 + hydrogen atom ([H]) | 390.5 |
| C-H | COc1ccc(C2CCC([CH]Cl)C2)cc1 + hydrogen atom ([H]) | 408.7 |
| C-H | COc1ccc(C2[CH]C(CCl)CC2)cc1 + hydrogen atom ([H]) | 406.7 |